## Computed bond dissociation enthalpies (gas phase, 298.15 K, from a machine-learned potential, ±0.02 eV)

### O=C(O)C(O)C(=O)OCF

bond: radicals formed, bond dissociation enthalpy (eV)
- C-O: O=[C]C(O)C(=O)OCF + hydroxyl radical ([OH]), 4.739
- C-C: O=[C]O + O=C([CH]O)OCF, 3.150
- C-O: O=C(O)[CH]C(=O)OCF + hydroxyl radical ([OH]), 3.756
- C-C: O=C(O)[CH]O + O=[C]OCF, 3.188
- C-O: O=[C]C(O)C(=O)O + [O]CF, 4.089
- C-O: [O]C(=O)C(O)C(=O)O + [CH2]F, 4.147
- C-F: [CH2]OC(=O)C(O)C(=O)O + fluorine atom ([F]), 4.981
- O-H: [O]C(=O)C(O)C(=O)OCF + hydrogen atom ([H]), 4.844
- C-H: O=C(O)[C](O)C(=O)OCF + hydrogen atom ([H]), 3.636
- O-H: [O]C(C(=O)O)C(=O)OCF + hydrogen atom ([H]), 4.872
- C-H: O=C(O)C(O)C(=O)O[CH]F + hydrogen atom ([H]), 4.465

### CCc1ncc(O)cn1

- C-C: methyl radical ([CH3]) + [CH2]c1ncc(O)cn1, 3.451
- C-C: ethyl radical ([CH2]C) + Oc1cn[c]nc1, 4.436
- C-O: CCc1nc[c]cn1 + hydroxyl radical ([OH]), 4.813
- C-H: [CH2]Cc1ncc(O)cn1 + hydrogen atom ([H]), 4.433
- C-H: C[CH]c1ncc(O)cn1 + hydrogen atom ([H]), 3.817
- C-H: CCc1n[c]c(O)cn1 + hydrogen atom ([H]), 4.548
- O-H: CCc1ncc([O])cn1 + hydrogen atom ([H]), 3.814